## Bond dissociation enthalpy by substituent (calculated, gas phase, 298.15 K, from a machine-learned potential, ±2 kJ/mol)

substituent: molecule | product | bond dissociation enthalpy (kJ/mol)
acetoxy: CC(=O)OCC(O)CS(C)(=O)=O | CC(=O)OC[CH]O + [CH2]S(C)(=O)=O | 363.1
bromo: CS(=O)(=O)CC(O)CBr | [CH2]S(C)(=O)=O + O[CH]CBr | 365.4
methylsulfonyl: CS(=O)(=O)CC(O)CS(C)(=O)=O | [CH2]S(C)(=O)=O + CS(=O)(=O)C[CH]O | 367.0
nitro: CS(=O)(=O)CC(O)C[N+](=O)[O-] | [CH2]S(C)(=O)=O + O=[N+]([O-])C[CH]O | 369.9
methylthio: CSCC(O)CS(C)(=O)=O | CSC[CH]O + [CH2]S(C)(=O)=O | 374.5
mercapto: CS(=O)(=O)CC(O)CS | [CH2]S(C)(=O)=O + O[CH]CS | 375.2
chloro: CS(=O)(=O)CC(O)CCl | [CH2]S(C)(=O)=O + O[CH]CCl | 375.5
aminomethyl: CS(=O)(=O)CC(O)CCN | [CH2]S(C)(=O)=O + NCC[CH]O | 376.3
dimethylamino: CN(C)CC(O)CS(C)(=O)=O | CN(C)C[CH]O + [CH2]S(C)(=O)=O | 376.5
hydroxymethyl: CS(=O)(=O)CC(O)CCO | [CH2]S(C)(=O)=O + O[CH]CCO | 376.6
amino: CS(=O)(=O)CC(O)CN | [CH2]S(C)(=O)=O + NC[CH]O | 377.4
trifluoromethyl: CS(=O)(=O)CC(O)CC(F)(F)F | [CH2]S(C)(=O)=O + O[CH]CC(F)(F)F | 378.9
methoxycarbonyl: COC(=O)CC(O)CS(C)(=O)=O | COC(=O)C[CH]O + [CH2]S(C)(=O)=O | 379.0
tert-butyl: CC(C)(C)CC(O)CS(C)(=O)=O | CC(C)(C)C[CH]O + [CH2]S(C)(=O)=O | 379.0
fluoro: CS(=O)(=O)CC(O)CF | [CH2]S(C)(=O)=O + O[CH]CF | 379.3
acetyl: CC(=O)CC(O)CS(C)(=O)=O | CC(=O)C[CH]O + [CH2]S(C)(=O)=O | 379.3
carboxy: CS(=O)(=O)CC(O)CC(=O)O | [CH2]S(C)(=O)=O + O=C(O)C[CH]O | 379.5
formyl: CS(=O)(=O)CC(O)CC=O | [CH2]S(C)(=O)=O + O=CC[CH]O | 380.2
methoxy: COCC(O)CS(C)(=O)=O | COC[CH]O + [CH2]S(C)(=O)=O | 380.6
vinyl: C=CCC(O)CS(C)(=O)=O | C=CC[CH]O + [CH2]S(C)(=O)=O | 380.7
acetamido: CC(=O)NCC(O)CS(C)(=O)=O | CC(=O)NC[CH]O + [CH2]S(C)(=O)=O | 381.2
cyclopropyl: CS(=O)(=O)CC(O)CC1CC1 | [CH2]S(C)(=O)=O + O[CH]CC1CC1 | 381.5
hydroxy: CS(=O)(=O)CC(O)CO | [CH2]S(C)(=O)=O + O[CH]CO | 381.6
ethyl: CCCC(O)CS(C)(=O)=O | CCC[CH]O + [CH2]S(C)(=O)=O | 382.0
carbamoyl: CS(=O)(=O)CC(O)CC(N)=O | [CH2]S(C)(=O)=O + NC(=O)C[CH]O | 382.0
H: CC(O)CS(C)(=O)=O | C[CH]O + [CH2]S(C)(=O)=O | 382.6
isopropyl: CC(C)CC(O)CS(C)(=O)=O | CC(C)C[CH]O + [CH2]S(C)(=O)=O | 384.4
benzyl: CS(=O)(=O)CC(O)CCc1ccccc1 | [CH2]S(C)(=O)=O + O[CH]CCc1ccccc1 | 384.6
methyl: CCC(O)CS(C)(=O)=O | CC[CH]O + [CH2]S(C)(=O)=O | 385.4
phenyl: CS(=O)(=O)CC(O)Cc1ccccc1 | [CH2]S(C)(=O)=O + O[CH]Cc1ccccc1 | 385.9
ethynyl: C#CCC(O)CS(C)(=O)=O | C#CC[CH]O + [CH2]S(C)(=O)=O | 386.2
cyano: CS(=O)(=O)CC(O)CC#N | [CH2]S(C)(=O)=O + N#CC[CH]O | 387.0

H: CC(=O)Nc1cccc(S)c1 | CC(=O)Nc1[c]ccc(S)c1 + [H] | 475.7
methyl: CCC(=O)Nc1cccc(S)c1 | CCC(=O)Nc1[c]ccc(S)c1 + [H] | 475.7
isopropyl: CC(C)CC(=O)Nc1cccc(S)c1 | CC(C)CC(=O)Nc1[c]ccc(S)c1 + [H] | 475.7
ethyl: CCCC(=O)Nc1cccc(S)c1 | CCCC(=O)Nc1[c]ccc(S)c1 + [H] | 475.7
tert-butyl: CC(C)(C)CC(=O)Nc1cccc(S)c1 | CC(C)(C)CC(=O)Nc1[c]ccc(S)c1 + [H] | 475.8
cyclopropyl: O=C(CC1CC1)Nc1cccc(S)c1 | O=C(CC1CC1)Nc1[c]ccc(S)c1 + [H] | 475.9
hydroxymethyl: O=C(CCO)Nc1cccc(S)c1 | O=C(CCO)Nc1[c]ccc(S)c1 + [H] | 476.1
vinyl: C=CCC(=O)Nc1cccc(S)c1 | C=CCC(=O)Nc1[c]ccc(S)c1 + [H] | 476.3
aminomethyl: NCCC(=O)Nc1cccc(S)c1 | NCCC(=O)Nc1[c]ccc(S)c1 + [H] | 476.4
acetoxy: CC(=O)OCC(=O)Nc1cccc(S)c1 | CC(=O)OCC(=O)Nc1[c]ccc(S)c1 + [H] | 476.5
dimethylamino: CN(C)CC(=O)Nc1cccc(S)c1 | CN(C)CC(=O)Nc1[c]ccc(S)c1 + [H] | 476.7
amino: NCC(=O)Nc1cccc(S)c1 | NCC(=O)Nc1[c]ccc(S)c1 + [H] | 476.7
ethynyl: C#CCC(=O)Nc1cccc(S)c1 | C#CCC(=O)Nc1[c]ccc(S)c1 + [H] | 476.8
methoxy: COCC(=O)Nc1cccc(S)c1 | COCC(=O)Nc1[c]ccc(S)c1 + [H] | 476.8
hydroxy: O=C(CO)Nc1cccc(S)c1 | O=C(CO)Nc1[c]ccc(S)c1 + [H] | 476.9
phenyl: O=C(Cc1ccccc1)Nc1cccc(S)c1 | O=C(Cc1ccccc1)Nc1[c]ccc(S)c1 + [H] | 476.9
methylthio: CSCC(=O)Nc1cccc(S)c1 | CSCC(=O)Nc1[c]ccc(S)c1 + [H] | 477.0
trifluoromethyl: O=C(CC(F)(F)F)Nc1cccc(S)c1 | O=C(CC(F)(F)F)Nc1[c]ccc(S)c1 + [H] | 477.0
mercapto: O=C(CS)Nc1cccc(S)c1 | O=C(CS)Nc1[c]ccc(S)c1 + [H] | 477.0
fluoro: O=C(CF)Nc1cccc(S)c1 | O=C(CF)Nc1[c]ccc(S)c1 + [H] | 477.1
chloro: O=C(CCl)Nc1cccc(S)c1 | O=C(CCl)Nc1[c]ccc(S)c1 + [H] | 477.2
bromo: O=C(CBr)Nc1cccc(S)c1 | O=C(CBr)Nc1[c]ccc(S)c1 + [H] | 477.4
benzyl: O=C(CCc1ccccc1)Nc1cccc(S)c1 | O=C(CCc1ccccc1)Nc1[c]ccc(S)c1 + [H] | 477.6
formyl: O=CCC(=O)Nc1cccc(S)c1 | O=CCC(=O)Nc1[c]ccc(S)c1 + [H] | 477.7
methoxycarbonyl: COC(=O)CC(=O)Nc1cccc(S)c1 | COC(=O)CC(=O)Nc1[c]ccc(S)c1 + [H] | 477.8
carboxy: O=C(O)CC(=O)Nc1cccc(S)c1 | O=C(O)CC(=O)Nc1[c]ccc(S)c1 + [H] | 477.8
acetyl: CC(=O)CC(=O)Nc1cccc(S)c1 | CC(=O)CC(=O)Nc1[c]ccc(S)c1 + [H] | 477.8
cyano: N#CCC(=O)Nc1cccc(S)c1 | N#CCC(=O)Nc1[c]ccc(S)c1 + [H] | 478.1
nitro: O=C(C[N+](=O)[O-])Nc1cccc(S)c1 | O=C(C[N+](=O)[O-])Nc1[c]ccc(S)c1 + [H] | 478.2
carbamoyl: NC(=O)CC(=O)Nc1cccc(S)c1 | NC(=O)CC(=O)Nc1[c]ccc(S)c1 + [H] | 478.3
acetamido: CC(=O)NCC(=O)Nc1cccc(S)c1 | CC(=O)NCC(=O)Nc1[c]ccc(S)c1 + [H] | 478.7
methylsulfonyl: CS(=O)(=O)CC(=O)Nc1cccc(S)c1 | CS(=O)(=O)CC(=O)Nc1[c]ccc(S)c1 + [H] | 478.8

dimethylamino: CN(C)c1ccc2ccc(C(=O)O)nc2c1 | CN(C)c1ccc2[c]cc(C(=O)O)nc2c1 + [H] | 471.6
amino: Nc1ccc2ccc(C(=O)O)nc2c1 | Nc1ccc2[c]cc(C(=O)O)nc2c1 + [H] | 471.8
acetamido: CC(=O)Nc1ccc2ccc(C(=O)O)nc2c1 | CC(=O)Nc1ccc2[c]cc(C(=O)O)nc2c1 + [H] | 472.2
cyclopropyl: O=C(O)c1ccc2ccc(C3CC3)cc2n1 | O=C(O)c1c[c]c2ccc(C3CC3)cc2n1 + [H] | 472.4
tert-butyl: CC(C)(C)c1ccc2ccc(C(=O)O)nc2c1 | CC(C)(C)c1ccc2[c]cc(C(=O)O)nc2c1 + [H] | 472.5
methoxy: COc1ccc2ccc(C(=O)O)nc2c1 | COc1ccc2[c]cc(C(=O)O)nc2c1 + [H] | 472.5
isopropyl: CC(C)c1ccc2ccc(C(=O)O)nc2c1 | CC(C)c1ccc2[c]cc(C(=O)O)nc2c1 + [H] | 472.5
ethyl: CCc1ccc2ccc(C(=O)O)nc2c1 | CCc1ccc2[c]cc(C(=O)O)nc2c1 + [H] | 472.5
methyl: Cc1ccc2ccc(C(=O)O)nc2c1 | Cc1ccc2[c]cc(C(=O)O)nc2c1 + [H] | 472.5
aminomethyl: NCc1ccc2ccc(C(=O)O)nc2c1 | NCc1ccc2[c]cc(C(=O)O)nc2c1 + [H] | 472.6
hydroxy: O=C(O)c1ccc2ccc(O)cc2n1 | O=C(O)c1c[c]c2ccc(O)cc2n1 + [H] | 472.7
methylthio: CSc1ccc2ccc(C(=O)O)nc2c1 | CSc1ccc2[c]cc(C(=O)O)nc2c1 + [H] | 472.8
H: O=C(O)c1ccc2ccccc2n1 | O=C(O)c1c[c]c2ccccc2n1 + [H] | 472.8
vinyl: C=Cc1ccc2ccc(C(=O)O)nc2c1 | C=Cc1ccc2[c]cc(C(=O)O)nc2c1 + [H] | 472.9
hydroxymethyl: O=C(O)c1ccc2ccc(CO)cc2n1 | O=C(O)c1c[c]c2ccc(CO)cc2n1 + [H] | 473.0
mercapto: O=C(O)c1ccc2ccc(S)cc2n1 | O=C(O)c1c[c]c2ccc(S)cc2n1 + [H] | 473.0
acetoxy: CC(=O)Oc1ccc2ccc(C(=O)O)nc2c1 | CC(=O)Oc1ccc2[c]cc(C(=O)O)nc2c1 + [H] | 473.1
fluoro: O=C(O)c1ccc2ccc(F)cc2n1 | O=C(O)c1c[c]c2ccc(F)cc2n1 + [H] | 473.3
ethynyl: C#Cc1ccc2ccc(C(=O)O)nc2c1 | C#Cc1ccc2[c]cc(C(=O)O)nc2c1 + [H] | 473.4
chloro: O=C(O)c1ccc2ccc(Cl)cc2n1 | O=C(O)c1c[c]c2ccc(Cl)cc2n1 + [H] | 473.5
methoxycarbonyl: COC(=O)c1ccc2ccc(C(=O)O)nc2c1 | COC(=O)c1ccc2[c]cc(C(=O)O)nc2c1 + [H] | 473.5
bromo: O=C(O)c1ccc2ccc(Br)cc2n1 | O=C(O)c1c[c]c2ccc(Br)cc2n1 + [H] | 473.7
carbamoyl: NC(=O)c1ccc2ccc(C(=O)O)nc2c1 | NC(=O)c1ccc2[c]cc(C(=O)O)nc2c1 + [H] | 473.8
acetyl: CC(=O)c1ccc2ccc(C(=O)O)nc2c1 | CC(=O)c1ccc2[c]cc(C(=O)O)nc2c1 + [H] | 473.8
carboxy: O=C(O)c1ccc2ccc(C(=O)O)nc2c1 | O=C(O)c1ccc2[c]cc(C(=O)O)nc2c1 + [H] | 473.8
formyl: O=Cc1ccc2ccc(C(=O)O)nc2c1 | O=Cc1ccc2[c]cc(C(=O)O)nc2c1 + [H] | 474.0
trifluoromethyl: O=C(O)c1ccc2ccc(C(F)(F)F)cc2n1 | O=C(O)c1c[c]c2ccc(C(F)(F)F)cc2n1 + [H] | 474.1
methylsulfonyl: CS(=O)(=O)c1ccc2ccc(C(=O)O)nc2c1 | CS(=O)(=O)c1ccc2[c]cc(C(=O)O)nc2c1 + [H] | 474.2
cyano: N#Cc1ccc2ccc(C(=O)O)nc2c1 | N#Cc1ccc2[c]cc(C(=O)O)nc2c1 + [H] | 474.5
nitro: O=C(O)c1ccc2ccc([N+](=O)[O-])cc2n1 | O=C(O)c1c[c]c2ccc([N+](=O)[O-])cc2n1 + [H] | 474.6